Computed vibrations of C1CC([C@H]2O[C@@H]2[C@H]2CO2)C1, C8H12O2 (isolated molecules, harmonic)

Frequencies (harmonic, cm-1): 57, 76, 105, 136, 172, 259, 281, 356, 445, 494, 570, 675, 768, 792, 827, 856, 878, 914, 924, 941, 958, 963, 992, 1032, 1087, 1100, 1133, 1135, 1158, 1159, 1172, 1205, 1210, 1251, 1257, 1264, 1269, 1279, 1279, 1287, 1319, 1386, 1431, 1483, 1492, 1517, 1519, 1548, 3057, 3064, 3066, 3069, 3110, 3114, 3118, 3125, 3128, 3137, 3144, 3211
Zero-point energy: 495 kJ/mol
Entropy at 298.15 K (vibrations below 60 cm^-1 counted as 60): 404.7 J/(mol K)
Rotational constants (GHz): 4.189, 0.613, 0.597